**Computed effects of one substituent (isolated molecules)**

Length of the C-C bond:

| substituent | molecule | length of the C-C bond (Å) |
| --- | --- | --- |
| acetoxy | C=CC(=O)OCOC(C)=O | 1.476 |
| chloro | C=CC(=O)OCCl | 1.477 |
| fluoro | C=CC(=O)OCF | 1.477 |
| methoxy | C=CC(=O)OCOC | 1.478 |
| benzyl | C=CC(=O)OCCc1ccccc1 | 1.481 |

| substituent | molecule | length of the C-C bond (Å) |
| --- | --- | --- |
| chloro | C#CCCCCl | 1.513 |
| amino | C#CCCCN | 1.520 |
| benzyl | C#CCCCCc1ccccc1 | 1.521 |
| methylthio | C#CCCCSC | 1.523 |
| vinyl | C#CCCCC=C | 1.529 |

Length of the N:N bond:

| substituent | molecule | length of the N:N bond (Å) |
| --- | --- | --- |
| H | Clc1cc[nH]n1 | 1.345 |
| vinyl | C=Cc1cc(Cl)n[nH]1 | 1.346 |
| aminomethyl | NCc1cc(Cl)n[nH]1 | 1.347 |
| bromo | Clc1cc(Br)[nH]n1 | 1.348 |
| amino | Nc1cc(Cl)n[nH]1 | 1.356 |